# Effects of one substituent, calculated (isolated molecules, 298.15 K, machine-learned potential, ±0.5 kcal/mol)

## Bond dissociation enthalpy

substituent,molecule,product,bond dissociation enthalpy (kcal/mol)
trimethylsilyl,C[Si](C)(C)CSCCCl,C[Si](C)(C)CS[CH]CCl + [H],91.3
H,CSCCCl,CS[CH]CCl + [H],91.4
methoxy,COCSCCCl,COCS[CH]CCl + [H],93.0
propynyl,CC#CCSCCCl,CC#CCS[CH]CCl + [H],92.9
bromo,ClCCSCBr,ClC[CH]SCBr + [H],93.3
formyl,O=CCSCCCl,O=CCS[CH]CCl + [H],92.9
4-cyanophenyl,N#Cc1ccc(CSCCCl)cc1,N#Cc1ccc(CS[CH]CCl)cc1 + [H],92.5
2-furyl,ClCCSCc1ccco1,ClC[CH]SCc1ccco1 + [H],93.3
methylsulfinyl,CS(=O)CSCCCl,CS(=O)CS[CH]CCl + [H],92.3

## Deprotonation enthalpy

substituent,molecule,product,deprotonation enthalpy (kcal/mol)
2-thienyl,O=C1NCC1c1cccs1,O=C1NC[C-]1c1cccs1,355.6
4-chlorophenyl,O=C1NCC1c1ccc(Cl)cc1,O=C1NC[C-]1c1ccc(Cl)cc1,351.1
4-methylphenyl,Cc1ccc(C2CNC2=O)cc1,Cc1ccc([C-]2CNC2=O)cc1,357.0
benzyl,O=C1NCC1Cc1ccccc1,O=C1NC[C-]1Cc1ccccc1,371.8
4-cyanophenyl,N#Cc1ccc(C2CNC2=O)cc1,N#Cc1ccc([C-]2CNC2=O)cc1,341.4
formyl,O=CC1CNC1=O,O=C[C-]1CNC1=O,343.0
acetyl,CC(=O)C1CNC1=O,CC(=O)[C-]1CNC1=O,346.0
carboxy,O=C(O)C1CNC1=O,O=C(O)[C-]1CNC1=O,343.0
methylsulfonyl,CS(=O)(=O)C1CNC1=O,CS(=O)(=O)[C-]1CNC1=O,348.7
ethynyl,C#CC1CNC1=O,C#C[C-]1CNC1=O,356.6
methoxy,COC1CNC1=O,CO[C-]1CNC1=O,375.7
acetamido,CC(=O)NC1CNC1=O,CC(=O)N[C-]1CNC1=O,362.0
cyano,N#CC1CNC1=O,N#C[C-]1CNC1=O,344.9
2-hydroxyethyl,O=C1NCC1CCO,O=C1NC[C-]1CCO,366.4
vinyl,C=CC1CNC1=O,C=C[C-]1CNC1=O,358.7
trifluoromethyl,O=C1NCC1C(F)(F)F,O=C1NC[C-]1C(F)(F)F,356.8
carboxymethyl,O=C(O)CC1CNC1=O,O=C(O)C[C-]1CNC1=O,356.4
trimethylsilyl,C[Si](C)(C)C1CNC1=O,C[Si](C)(C)[C-]1CNC1=O,365.1
H,O=C1CCN1,O=C1[CH-]CN1,376.5
phenyl,O=C1NCC1c1ccccc1,O=C1NC[C-]1c1ccccc1,355.7
bromo,O=C1NCC1Br,O=C1NC[C-]1Br,363.5
dihydroxyboryl,O=C1NCC1B(O)O,O=C1NC[C-]1B(O)O,355.8
methoxycarbonyl,COC(=O)C1CNC1=O,COC(=O)[C-]1CNC1=O,351.5
cyclobutyl,O=C1NCC1C1CCC1,O=C1NC[C-]1C1CCC1,374.9
hydroxy,O=C1NCC1O,O=C1NC[C-]1O,376.0
cyclopropyl,O=C1NCC1C1CC1,O=C1NC[C-]1C1CC1,373.8
tert-butyl,CC(C)(C)C1CNC1=O,CC(C)(C)[C-]1CNC1=O,375.0
isopropenyl,C=C(C)C1CNC1=O,C=C(C)[C-]1CNC1=O,359.4
propargyl,C#CCC1CNC1=O,C#CC[C-]1CNC1=O,371.8
fluoromethyl,O=C1NCC1CF,O=C1NC[C-]1CF,364.0
dimethylamino,CN(C)C1CNC1=O,CN(C)[C-]1CNC1=O,374.9
isopropyl,CC(C)C1CNC1=O,CC(C)[C-]1CNC1=O,375.5
4-pyridyl,O=C1NCC1c1ccncc1,O=C1NC[C-]1c1ccncc1,347.1
4-methoxyphenyl,COc1ccc(C2CNC2=O)cc1,COc1ccc([C-]2CNC2=O)cc1,358.5
methylthio,CSC1CNC1=O,CS[C-]1CNC1=O,362.8
fluoro,O=C1NCC1F,O=C1NC[C-]1F,372.9
4-(trifluoromethyl)phenyl,O=C1NCC1c1ccc(C(F)(F)F)cc1,O=C1NC[C-]1c1ccc(C(F)(F)F)cc1,345.8
trifluoromethoxy,O=C1NCC1OC(F)(F)F,O=C1NC[C-]1OC(F)(F)F,361.8
4-fluorophenyl,O=C1NCC1c1ccc(F)cc1,O=C1NC[C-]1c1ccc(F)cc1,354.3
2-oxopropyl,CC(=O)CC1CNC1=O,CC(=O)C[C-]1CNC1=O,366.7